Computed bond strengths (isolated molecules, 298.15 K, some bonds left out, from a machine-learned potential, ±0.5 kcal/mol):

OCN1CCOC(c2ccccc2)C1:

bond: radicals formed; bond dissociation enthalpy (kcal/mol)
C-O: hydroxyl radical, [OH] + [CH2]N1CCOC(c2ccccc2)C1; 90.9
C-N: [CH2]O + c1ccc(C2C[N]CCO2)cc1; 82.1
C-C: OCN1C[CH]OCC1 + phenyl radical, [c]1ccccc1; 101.5
O-H: [O]CN1CCOC(c2ccccc2)C1 + hydrogen atom, [H]; 105.1
C-H: O[CH]N1CCOC(c2ccccc2)C1 + hydrogen atom, [H]; 95.1
C-H: OCN1[CH]COC(c2ccccc2)C1 + hydrogen atom, [H]; 94.1
C-H: OCN1C[CH]OC(c2ccccc2)C1 + hydrogen atom, [H]; 97.3
C-H: OCN1CCO[C](c2ccccc2)C1 + hydrogen atom, [H]; 86.6
C-H: OCN1CCOC(c2[c]cccc2)C1 + hydrogen atom, [H]; 113.4
C-H: OCN1CCOC(c2c[c]ccc2)C1 + hydrogen atom, [H]; 112.5
C-H: OCN1CCOC(c2cc[c]cc2)C1 + hydrogen atom, [H]; 112.8
C-H: OCN1[CH]C(c2ccccc2)OCC1 + hydrogen atom, [H]; 96.1

OCN1CCOCC1:

C-O: hydroxyl radical, [OH] + [CH2]N1CCOCC1; 90.7
C-N: [CH2]O + C1COCC[N]1; 82.0
O-H: [O]CN1CCOCC1 + hydrogen atom, [H]; 105.1
C-H: O[CH]N1CCOCC1 + hydrogen atom, [H]; 94.1
C-H: OCN1[CH]COCC1 + hydrogen atom, [H]; 93.5
C-H: OCN1C[CH]OCC1 + hydrogen atom, [H]; 97.0

ON1CCOC(Br)C1:

N-O: hydroxyl radical, [OH] + BrC1C[N]CCO1; 60.8
C-Br: ON1C[CH]OCC1 + bromine atom, [Br]; 67.3
O-H: [O]N1CCOC(Br)C1 + hydrogen atom, [H]; 73.9
C-H: ON1[CH]COC(Br)C1 + hydrogen atom, [H]; 93.7
C-H: ON1C[CH]OC(Br)C1 + hydrogen atom, [H]; 98.5
C-H: ON1CCO[C](Br)C1 + hydrogen atom, [H]; 95.5

ON1CCOC(Cc2ccccc2)C1:

N-O: hydroxyl radical, [OH] + c1ccc(CC2C[N]CCO2)cc1; 63.1
C-C: ON1C[CH]OCC1 + benzyl radical, [CH2]c1ccccc1; 77.4
C-C: [CH2]C1CN(O)CCO1 + phenyl radical, [c]1ccccc1; 104.2
O-H: [O]N1CCOC(Cc2ccccc2)C1 + hydrogen atom, [H]; 75.6
C-H: ON1[CH]COC(Cc2ccccc2)C1 + hydrogen atom, [H]; 96.4
C-H: ON1C[CH]OC(Cc2ccccc2)C1 + hydrogen atom, [H]; 97.6
C-H: ON1CCO[C](Cc2ccccc2)C1 + hydrogen atom, [H]; 96.1
C-H: ON1CCOC([CH]c2ccccc2)C1 + hydrogen atom, [H]; 90.6
C-H: ON1CCOC(Cc2[c]cccc2)C1 + hydrogen atom, [H]; 112.5
C-H: ON1CCOC(Cc2c[c]ccc2)C1 + hydrogen atom, [H]; 112.5
C-H: ON1CCOC(Cc2cc[c]cc2)C1 + hydrogen atom, [H]; 112.9
C-H: ON1[CH]C(Cc2ccccc2)OCC1 + hydrogen atom, [H]; 96.4